Reaction enthalpies from bond strengths, calculated (isolated molecules, 298.15 K, bond dissociation enthalpies in kcal/mol, ±0.6 kcal/mol)

COc1nccc(F)n1 + hydrogen chloride, Cl -> COc1nccc(Cl)n1 + hydrogen fluoride, F; broken C-F in COc1nccc(F)n1 126.3, Cl-H in hydrogen chloride, Cl 103.0; formed C-Cl in COc1nccc(Cl)n1 92.1, F-H in hydrogen fluoride, F 136.3; ΔH 229.3 - 228.4 = 0.9 kcal/mol

N#CC(N)(CO)c1ccc(Cl)cc1 + chlorine, ClCl -> hydrogen chloride, Cl + N#CC(N)(CO)c1ccc(Cl)cc1Cl; broken H-C in N#CC(N)(CO)c1ccc(Cl)cc1 113.4, Cl-Cl in chlorine, ClCl 57.8; formed H-Cl in hydrogen chloride, Cl 103.0, C-Cl in N#CC(N)(CO)c1ccc(Cl)cc1Cl 91.9; ΔH 171.2 - 194.9 = -23.7 kcal/mol